## Conformers (computed, gas phase, atoms numbered as in the SMILES, hydrogens last, ±0.4 kJ/mol)

### N#Cc1cccc(CN)c1

conformer,shape,energy above the lowest (kJ/mol)
1,C6-C7-C8-N9 39°; C7-C8-N9-H16 -173°,0.00
2,C6-C7-C8-N9 -88°; C7-C8-N9-H16 58°,2.26

### CC(C)(C)COC(=O)CCCO

conformer,shape,energy above the lowest (kJ/mol)
1,C1-C2-C5-O6 59°; C2-C5-O6-C7 104°; C5-O6-C7-O8 1°; O6-C7-C9-C10 165°; C7-C9-C10-C11 -78°; hydrogen bond O12-H···O8 2.21 Å,0.00
2,C1-C2-C5-O6 -179°; C2-C5-O6-C7 -180°; C5-O6-C7-O8 1°; O6-C7-C9-C10 170°; C7-C9-C10-C11 -80°; hydrogen bond O12-H···O8 2.15 Å,1.04
3,C1-C2-C5-O6 -62°; C2-C5-O6-C7 107°; C5-O6-C7-O8 0°; O6-C7-C9-C10 169°; C7-C9-C10-C11 68°; hydrogen bond O12-H···O8 1.88 Å,4.23
4,C1-C2-C5-O6 179°; C2-C5-O6-C7 105°; C5-O6-C7-O8 2°; O6-C7-C9-C10 -170°; C7-C9-C10-C11 69°,6.00
5,C1-C2-C5-O6 180°; C2-C5-O6-C7 -180°; C5-O6-C7-O8 1°; O6-C7-C9-C10 -175°; C7-C9-C10-C11 -177°,7.00

### CC[C@@](C)(Oc1nnc[nH]1)[C@]1(OC(F)(F)F)CC[C@@H]1[C@@H](O)OC

conformer,shape,energy above the lowest (kJ/mol)
1,C1-C2-C3-C4 37°; C2-C3-O5-C6 -85°; C3-O5-C6-N7 67°; C2-C3-C11-O12 64°; C3-C11-O12-C13 -133°; hydrogen bond N10-H···O22 2.14 Å,0.00
2,C1-C2-C3-C4 35°; C2-C3-O5-C6 -84°; C3-O5-C6-N7 32°; C2-C3-C11-O12 69°; C3-C11-O12-C13 -117°; hydrogen bond N10-H···O21 2.19 Å,3.21
3,C1-C2-C3-C4 -74°; C2-C3-O5-C6 -101°; C3-O5-C6-N7 32°; C2-C3-C11-O12 53°; C3-C11-O12-C13 142°,6.78
4,C1-C2-C3-C4 -67°; C2-C3-O5-C6 -102°; C3-O5-C6-N7 38°; C2-C3-C11-O12 68°; C3-C11-O12-C13 -116°; hydrogen bond N10-H···O21 2.02 Å,8.12
5,C1-C2-C3-C4 -45°; C2-C3-O5-C6 36°; C3-O5-C6-N7 -63°; C2-C3-C11-O12 -54°; C3-C11-O12-C13 -150°,8.16

### CC[C@@](C)(Oc1nnc[nH]1)[C@]1(OC(F)(F)F)CC[C@@H]1[C@H](O)OC

conformer,shape,energy above the lowest (kJ/mol)
1,C1-C2-C3-C4 -58°; C2-C3-O5-C6 50°; C3-O5-C6-N7 -32°; C2-C3-C11-O12 65°; C3-C11-O12-C13 157°,0.00
2,C1-C2-C3-C4 -55°; C2-C3-O5-C6 -102°; C3-O5-C6-N7 44°; C2-C3-C11-O12 61°; C3-C11-O12-C13 111°; hydrogen bond N10-H···O21 2.20 Å,3.64
3,C1-C2-C3-C4 -168°; C2-C3-O5-C6 -57°; C3-O5-C6-N7 9°; C2-C3-C11-O12 63°; C3-C11-O12-C13 -137°,3.69
4,C1-C2-C3-C4 -57°; C2-C3-O5-C6 32°; C3-O5-C6-N7 15°; C2-C3-C11-O12 64°; C3-C11-O12-C13 155°,7.35
5,C1-C2-C3-C4 -50°; C2-C3-O5-C6 -167°; C3-O5-C6-N7 -1°; C2-C3-C11-O12 -52°; C3-C11-O12-C13 -74°,15.16

### C#Cc1cnc(OC)cn1

conformer,shape,energy above the lowest (kJ/mol)
1,N5-C6-O7-C8 0°,0.00
2,N5-C6-O7-C8 -180°,17.09

### COC(=O)CC(=O)/C=C/CSC

conformer,shape,energy above the lowest (kJ/mol)
1,C1-O2-C3-O4 0°; O2-C3-C5-C6 59°; C3-C5-C6-O7 -116°; C5-C6-C8-C9 5°; C8-C9-C10-S11 -108°,0.00
2,C1-O2-C3-O4 0°; O2-C3-C5-C6 -171°; C3-C5-C6-O7 118°; C5-C6-C8-C9 175°; C8-C9-C10-S11 105°,1.67